# Geometry (computed, gas phase, Å, at the energy minimum)

## C1C[C@H]2CS[C@H]3CC[C@@]23C1, C9H14S

Rotational constants (GHz): 1.944, 1.117, 0.864

24
C9H14S
C -1.25 1.06 -1.09
C -0.89 0.73 0.35
C 0.42 -0.01 0.19
H 0.26 0.95 -2.68
H 0.22 2.50 -1.87
C 0.90 -0.59 1.53
H 2.31 -1.93 0.54
C 1.26 -1.91 0.82
C 0.13 1.43 -1.71
H 1.59 1.77 -0.11
H -0.63 -1.91 -0.31
H -2.55 0.48 1.76
H 1.00 -2.83 1.34
H -0.64 1.66 0.88
H 2.06 0.46 -1.19
H 0.76 -1.62 -1.36
C -1.76 -0.09 1.27
H -1.66 0.18 -1.57
H -1.97 1.87 -1.18
H 1.68 -0.08 2.10
C 1.21 0.93 -0.70
S -0.60 -0.67 2.57
C 0.36 -1.47 -0.36
H -2.21 -0.94 0.76

## C1C[C@H]2CS[C@H]3CC[C@H]3[C@H]2N1, C9H15NS

Rotational constants (GHz): 1.448, 1.009, 0.760

26
C9H15NS
H -2.10 -1.94 0.36
C -0.14 1.32 0.91
H 0.02 1.61 1.95
H -1.06 -3.19 -1.47
C 0.54 -2.46 -0.04
H 0.70 3.32 0.48
C -1.33 -1.38 -0.16
H -0.17 -1.75 -2.00
H -0.24 -1.42 1.78
C -0.54 -2.29 -1.13
C 0.44 2.40 -0.04
H 1.85 2.08 -1.70
H -0.30 2.64 -0.80
C 1.64 1.71 -0.70
C -0.05 -1.25 0.72
N 1.30 0.28 -0.75
S -2.03 0.16 -0.77
H 0.43 -3.39 0.51
H 2.54 1.83 -0.10
H 1.57 -2.35 -0.37
C 0.71 0.06 0.58
H -2.15 2.08 0.61
C -1.64 1.12 0.72
H -2.09 0.60 1.57
H 0.56 0.19 -1.43
H 1.55 0.02 1.28

## C1C[C@H]2CS[C@H]3CC[C@@H]3[C@H]2N1, C9H15NS

Rotational constants (GHz): 1.579, 0.839, 0.584

26
C9H15NS
H -0.39 -1.70 1.38
H 0.31 1.60 -0.44
S 1.83 -1.92 0.43
H -0.78 -0.60 -3.17
H -1.29 0.04 2.72
C 1.43 -0.94 -1.02
H 2.11 -0.08 -1.08
H 0.75 -2.46 -2.42
C -0.23 0.71 -0.08
C 1.20 -1.47 -2.45
C -0.01 -0.43 -1.04
H 2.04 -1.46 -3.15
H 0.90 -1.37 2.53
H 1.31 0.82 1.46
H 0.54 0.57 -2.91
H -0.68 -1.25 -0.78
C 0.35 0.33 1.32
H -2.62 1.85 1.86
C -1.61 1.74 1.46
N -1.63 1.00 0.20
C -0.71 0.87 2.31
H -1.18 2.75 1.35
C 0.56 -1.18 1.51
H -0.26 1.41 3.14
H -2.06 1.53 -0.55
C 0.11 -0.37 -2.58